## Electron affinities of radicals, calculated (isolated molecules, 298.15 K, machine-learned potential, ±0.5 kcal/mol)

radical: anion, electron affinity (kcal/mol)
[CH2]S(=O)(=O)C1CC(C#N)C(=O)O1: [CH2-]S(=O)(=O)C1CC(C#N)C(=O)O1, 72.7
CS(=O)(=O)[C]1CC(C#N)C(=O)O1: CS(=O)(=O)[C-]1CC(C#N)C(=O)O1, 65.1
CS(=O)(=O)C1C[C](C#N)C(=O)O1: CS(=O)(=O)C1C[C-](C#N)C(=O)O1, 78.1